## Conformers (computed, gas phase, atoms numbered as in the SMILES, hydrogens last, ±0.4 kJ/mol)

### C=C[C@]1(S)c2n[nH]nc2OC[C@H](Br)[C@H]1NC

conformer: shape | ΔE (kJ/mol)
- 1: C1-C2-C3-S4 -4°; C2-C3-S4-H20 71°; C12-C14-N15-C16 -133° | 0.0
- 2: C1-C2-C3-S4 108°; C2-C3-S4-H20 64°; C12-C14-N15-C16 -83° | 0.3
- 3: C1-C2-C3-S4 136°; C2-C3-S4-H20 65°; C12-C14-N15-C16 -128° | 3.9
- 4: C1-C2-C3-S4 -4°; C2-C3-S4-H20 80°; C12-C14-N15-C16 -66° | 4.4
- 5: C1-C2-C3-S4 -7°; C2-C3-S4-H20 -60°; C12-C14-N15-C16 -120° | 5.4

### C=C[C@]1(S)c2n[nH]nc2OC[C@H](Br)[C@@H]1NC

- 1: C1-C2-C3-S4 -79°; C2-C3-S4-H20 -162°; C12-C14-N15-C16 113° | 0.0
- 2: C1-C2-C3-S4 -18°; C2-C3-S4-H20 -57°; C12-C14-N15-C16 125° | 2.1
- 3: C1-C2-C3-S4 -7°; C2-C3-S4-H20 67°; C12-C14-N15-C16 125° | 4.5
- 4: C1-C2-C3-S4 128°; C2-C3-S4-H20 58°; C12-C14-N15-C16 118° | 9.1
- 5: C1-C2-C3-S4 -104°; C2-C3-S4-H20 -156°; C12-C14-N15-C16 -91° | 16.3

### C=C[C@]1(S)c2n[nH]nc2OC[C@@H](Br)[C@@H]1NC

- 1: C1-C2-C3-S4 116°; C2-C3-S4-H20 62°; C12-C14-N15-C16 116° | 0.0
- 2: C1-C2-C3-S4 -109°; C2-C3-S4-H20 65°; C12-C14-N15-C16 83° | 7.9
- 3: C1-C2-C3-S4 115°; C2-C3-S4-H20 -77°; C12-C14-N15-C16 116° | 8.6
- 4: C1-C2-C3-S4 -113°; C2-C3-S4-H20 64°; C12-C14-N15-C16 75° | 12.0
- 5: C1-C2-C3-S4 -24°; C2-C3-S4-H20 -89°; C12-C14-N15-C16 114° | 14.1

### COCn1nnc(Oc2ncsc2F)n1

- 1: C1-O2-C3-N4 70°; O2-C3-N4-N5 -100°; N6-C7-O8-C9 -168°; C7-O8-C9-N10 70° | 0.0
- 2: C1-O2-C3-N4 -70°; O2-C3-N4-N5 101°; N6-C7-O8-C9 -10°; C7-O8-C9-N10 119° | 1.1
- 3: C1-O2-C3-N4 71°; O2-C3-N4-N5 -99°; N6-C7-O8-C9 -8°; C7-O8-C9-N10 115° | 1.1
- 4: C1-O2-C3-N4 75°; O2-C3-N4-N5 93°; N6-C7-O8-C9 -175°; C7-O8-C9-N10 -120° | 2.8

### FCC(=S)OCOC(F)(F)F

- 1: F1-C2-C3-S4 -1°; C2-C3-O5-C6 179°; C3-O5-C6-O7 179°; O5-C6-O7-C8 91°; C6-O7-C8-F9 -177° | 0.0
- 2: F1-C2-C3-S4 150°; C2-C3-O5-C6 -176°; C3-O5-C6-O7 78°; O5-C6-O7-C8 71°; C6-O7-C8-F9 48° | 1.0
- 3: F1-C2-C3-S4 177°; C2-C3-O5-C6 -180°; C3-O5-C6-O7 -179°; O5-C6-O7-C8 -92°; C6-O7-C8-F9 176° | 1.6
- 4: F1-C2-C3-S4 -150°; C2-C3-O5-C6 176°; C3-O5-C6-O7 -82°; O5-C6-O7-C8 168°; C6-O7-C8-F9 -63° | 6.8
- 5: F1-C2-C3-S4 0°; C2-C3-O5-C6 180°; C3-O5-C6-O7 180°; O5-C6-O7-C8 -180°; C6-O7-C8-F9 60° | 8.1

### CC(=O)CCCCC=O

- 1: C1-C2-C4-C5 -166°; C2-C4-C5-C6 72°; C4-C5-C6-C7 -178°; C5-C6-C7-C8 -177°; C6-C7-C8-O9 2° | 0.0
- 2: C1-C2-C4-C5 180°; C2-C4-C5-C6 -180°; C4-C5-C6-C7 180°; C5-C6-C7-C8 -180°; C6-C7-C8-O9 0° | 0.6
- 3: C1-C2-C4-C5 -170°; C2-C4-C5-C6 64°; C4-C5-C6-C7 52°; C5-C6-C7-C8 56°; C6-C7-C8-O9 -116° | 2.8
- 4: C1-C2-C4-C5 -72°; C2-C4-C5-C6 -53°; C4-C5-C6-C7 -54°; C5-C6-C7-C8 -64°; C6-C7-C8-O9 -7° | 2.9
- 5: C1-C2-C4-C5 -174°; C2-C4-C5-C6 71°; C4-C5-C6-C7 179°; C5-C6-C7-C8 -66°; C6-C7-C8-O9 124° | 3.1